# Calculated acidities of Cc1cccc(C(=O)NCc2ccccc2)c1 (gas phase, 298.15 K, machine-learned potential, ±3 kJ/mol)

ion formed: atom, deprotonation enthalpy (kJ/mol)
Cc1cccc(C(=O)[N-]Cc2ccccc2)c1: N, 1463